## Electron affinities of radicals (calculated, gas phase, 298.15 K, ±0.5 kcal/mol)

radical: anion | electron affinity (kcal/mol)
[NH]CN1CCN(CO)CC1: [NH-]CN1CCN(CO)CC1 | 27.3
NCN1CCN(C[O])CC1: NCN1CCN(C[O-])CC1 | 50.7